**Computed electron affinities of radicals (isolated molecules, 298.15 K, machine-learned potential, ±2 kJ/mol)**

radical	anion	electron affinity (kJ/mol)
[NH]C(=O)C(N)C(=O)OCBr	[NH-]C(=O)C(N)C(=O)OCBr	345.1
N[C](C(N)=O)C(=O)OCBr	NC(=O)[C-](N)C(=O)OCBr	199.6
[NH]C(C(N)=O)C(=O)OCBr	[NH-]C(C(N)=O)C(=O)OCBr	198.7